Computed positions (Å) and forces (eV/Å, ±0.009), one bond to hydrogen stretched or pressed. Atoms in the order of the SMILES, hydrogens last

| molecule | bond | relaxed length (Å) | length (Å) | force on H, away from its neighbour (eV/Å) | energy above the relaxed shape (eV) |
| --- | --- | --- | --- | --- | --- |
| C=C[C@H](Cc1ccccc1)N/C=C/[C@@H]1CO1 | C4–H21 | 1.090 | 0.959 | 6.293 | 0.360 |
| CC(=O)C/C=C\C=N\C(F)F | C1–H13 | 1.091 | 1.309 | -3.945 | 0.527 |
| C=CO[C@H](/C=C/c1ccncc1)N(C)C | C12–H25 | 1.080 | 1.404 | -4.773 | 1.041 |
| NC[C@H](CO)c1ccco1 | C7–H19 | 1.075 | 1.290 | -4.406 | 0.577 |
| CC(=O)CSCc1ccncc1 | C9–H21 | 1.083 | 1.299 | -4.123 | 0.548 |
| O=C(O)CC#CCc1ccc(F)cc1 | C4–H16 | 1.091 | 1.419 | -4.412 | 0.982 |

**C=C[C@H](Cc1ccccc1)N/C=C/[C@@H]1CO1**

Positions:
C1 -2.579 0.199 -0.996
C2 -1.260 0.073 -0.858
C3 -0.444 0.850 0.140
C4 0.451 1.904 -0.536
C5 1.527 1.319 -1.412
C6 2.796 1.050 -0.896
C7 3.786 0.482 -1.691
C8 3.521 0.178 -3.021
C9 2.263 0.448 -3.549
C10 1.276 1.014 -2.752
N11 0.379 -0.004 0.974
C12 -0.188 -0.867 1.891
C13 -1.461 -0.885 2.313
C14 -1.894 -1.813 3.365
C15 -3.295 -2.206 3.525
O16 -2.706 -1.264 4.425
H17 -3.143 0.883 -0.373
H18 -3.130 -0.371 -1.729
H19 -0.714 -0.626 -1.483
H20 -1.128 1.389 0.799
H21 0.854 2.431 0.157
H22 -0.192 2.557 -1.127
H23 3.012 1.304 0.135
H24 4.764 0.287 -1.275
H25 4.290 -0.256 -3.644
H26 2.052 0.225 -4.587
H27 0.301 1.230 -3.171
H28 1.206 -0.355 0.518
H29 0.522 -1.563 2.323
H30 -2.209 -0.218 1.908
H31 -1.138 -2.506 3.721
H32 -3.541 -3.166 3.961
H33 -4.031 -1.788 2.849

Forces:
C1 0.026 0.012 0.015
C2 -0.062 -0.011 0.017
C3 -0.073 -0.062 -0.103
C4 -2.483 -3.282 -4.340
C5 -0.065 -0.057 -0.089
C6 -0.030 0.040 0.043
C7 0.019 -0.008 -0.037
C8 -0.006 0.006 0.030
C9 0.006 -0.007 -0.055
C10 -0.005 0.007 0.009
N11 0.025 0.013 0.020
C12 0.009 0.022 -0.034
C13 0.004 -0.023 0.045
C14 -0.042 0.019 -0.013
C15 0.037 0.031 0.006
O16 0.007 -0.021 -0.014
H17 0.003 -0.007 0.001
H18 -0.001 -0.008 -0.017
H19 0.008 0.003 0.001
H20 0.001 0.000 0.010
H21 2.646 3.443 4.555
H22 -0.036 -0.059 -0.066
H23 0.003 -0.009 -0.004
H24 -0.002 -0.001 0.001
H25 0.005 -0.009 -0.002
H26 0.007 -0.001 0.019
H27 0.016 -0.007 0.009
H28 -0.004 -0.010 -0.005
H29 0.006 -0.004 0.007
H30 -0.012 0.008 -0.016
H31 0.006 -0.007 0.004
H32 -0.005 -0.009 0.004
H33 -0.003 -0.004 -0.004

**CC(=O)C/C=C\C=N\C(F)F**

Positions:
C1 -0.137 -3.323 -1.299
C2 -1.097 -2.301 -0.750
O3 -2.184 -2.604 -0.315
C4 -0.622 -0.857 -0.796
C5 -1.485 0.063 0.004
C6 -1.085 1.151 0.680
C7 0.285 1.627 0.744
N8 0.561 2.693 1.391
C9 1.910 3.127 1.432
F10 1.964 4.406 1.007
F11 2.758 2.423 0.623
H12 0.236 -3.012 -2.274
H13 0.896 -3.417 -0.500
H14 -0.627 -4.288 -1.373
H15 -0.646 -0.568 -1.853
H16 0.428 -0.822 -0.505
H17 -2.534 -0.201 0.025
H18 -1.810 1.745 1.219
H19 1.061 1.066 0.226
H20 2.304 3.074 2.445

Forces:
C1 2.612 -0.218 2.076
C2 0.177 0.015 0.166
O3 0.030 -0.042 -0.046
C4 -0.001 0.010 -0.006
C5 0.012 0.015 0.019
C6 -0.013 -0.037 -0.022
C7 0.017 0.026 0.002
N8 -0.003 -0.012 -0.005
C9 0.008 -0.011 -0.040
F10 -0.002 -0.005 0.013
F11 -0.012 0.008 0.017
H12 0.175 -0.004 0.112
H13 -3.114 0.294 -2.404
H14 0.137 -0.054 0.125
H15 0.001 0.008 -0.019
H16 -0.014 -0.007 -0.003
H17 -0.002 0.006 -0.004
H18 -0.008 0.010 0.010
H19 -0.001 -0.002 0.006
H20 0.002 -0.001 0.006

**C=CO[C@H](/C=C/c1ccncc1)N(C)C**

Positions:
C1 -0.032 3.053 0.904
C2 -0.204 2.845 -0.403
O3 -0.716 1.750 -1.016
C4 -1.398 0.781 -0.198
C5 -0.450 -0.225 0.387
C6 0.872 -0.212 0.200
C7 1.819 -1.178 0.768
C8 3.186 -0.908 0.719
C9 4.084 -1.817 1.264
N10 3.723 -2.964 1.841
C11 2.410 -3.224 1.876
C12 1.436 -2.382 1.363
N13 -2.424 0.138 -0.956
C14 -3.488 1.056 -1.329
C15 -1.935 -0.594 -2.117
H16 0.374 4.000 1.220
H17 -0.259 2.316 1.658
H18 0.075 3.590 -1.137
H19 -1.890 1.330 0.611
H20 -0.928 -0.978 1.001
H21 1.303 0.577 -0.403
H22 3.545 0.005 0.265
H23 5.147 -1.613 1.235
H24 2.127 -4.161 2.338
H25 0.086 -2.762 1.435
H26 -3.159 1.806 -2.058
H27 -4.311 0.490 -1.761
H28 -3.854 1.571 -0.442
H29 -2.760 -1.164 -2.539
H30 -1.536 0.071 -2.891
H31 -1.153 -1.288 -1.817

Forces:
C1 0.002 -0.005 0.014
C2 0.005 0.012 -0.039
O3 0.000 0.019 0.016
C4 0.001 0.000 -0.013
C5 0.009 0.042 -0.016
C6 -0.044 -0.012 0.014
C7 -0.413 -0.019 -0.030
C8 0.021 -0.090 0.053
C9 0.061 0.009 0.007
N10 -0.063 0.102 -0.072
C11 -0.300 -0.227 0.111
C12 -3.881 -1.101 0.196
N13 0.010 -0.018 -0.008
C14 0.001 0.033 0.021
C15 -0.002 -0.001 0.015
H16 -0.001 -0.005 -0.002
H17 0.002 0.005 -0.001
H18 -0.008 -0.014 0.012
H19 0.002 -0.002 0.005
H20 0.011 0.018 -0.014
H21 0.014 0.013 -0.004
H22 -0.015 0.007 -0.005
H23 -0.015 -0.007 0.001
H24 0.010 0.002 0.002
H25 4.598 1.260 -0.239
H26 -0.005 -0.004 -0.002
H27 -0.005 -0.011 -0.006
H28 0.004 -0.007 -0.010
H29 -0.001 -0.004 -0.006
H30 0.004 0.002 0.000
H31 -0.001 0.005 -0.001

**NC[C@H](CO)c1ccco1**

Positions:
N1 1.136 -1.705 0.628
C2 1.206 -0.401 1.298
C3 -0.046 0.429 0.990
C4 -1.315 -0.216 1.546
O5 -1.634 -1.463 0.965
C6 -0.146 0.718 -0.470
C7 -0.953 0.286 -1.473
C8 -0.499 0.939 -2.666
C9 0.551 1.710 -2.299
O10 0.787 1.589 -0.963
H11 1.929 -2.276 0.883
H12 1.175 -1.572 -0.377
H13 2.092 0.176 1.020
H14 1.248 -0.579 2.374
H15 0.075 1.386 1.506
H16 -1.191 -0.315 2.631
H17 -2.164 0.442 1.368
H18 -0.796 -1.947 0.891
H19 -1.919 -0.558 -1.338
H20 -0.902 0.845 -3.659
H21 1.204 2.374 -2.833

Forces:
N1 -0.026 0.010 -0.042
C2 -0.008 0.009 0.017
C3 0.001 -0.024 -0.034
C4 0.009 0.007 0.002
O5 0.010 -0.043 0.040
C6 -0.114 -0.126 0.138
C7 -3.076 -2.650 0.330
C8 -0.090 -0.047 -0.101
C9 -0.031 -0.037 0.020
O10 0.000 0.006 -0.015
H11 0.021 -0.009 0.008
H12 -0.005 -0.007 0.034
H13 0.010 0.003 -0.007
H14 0.005 0.002 -0.001
H15 -0.001 0.008 0.015
H16 -0.002 -0.004 -0.002
H17 -0.008 0.004 -0.005
H18 -0.017 0.014 -0.004
H19 3.313 2.876 -0.412
H20 0.006 0.002 0.022
H21 0.001 0.003 -0.005

**CC(=O)CSCc1ccncc1**

Positions:
C1 -2.648 2.419 -1.281
C2 -1.956 1.188 -0.765
O3 -2.077 0.101 -1.293
C4 -1.055 1.360 0.435
S5 0.581 1.874 -0.150
C6 1.113 0.339 -0.960
C7 1.285 -0.797 0.004
C8 2.347 -0.829 0.905
C9 2.459 -1.901 1.776
N10 1.596 -2.923 1.815
C11 0.578 -2.879 0.954
C12 0.380 -1.851 0.038
H13 -3.431 2.702 -0.576
H14 -1.946 3.249 -1.346
H15 -3.089 2.219 -2.252
H16 -1.397 2.163 1.087
H17 -0.976 0.430 0.994
H18 0.405 0.079 -1.743
H19 2.064 0.602 -1.424
H20 3.075 -0.028 0.931
H21 3.446 -1.958 2.619
H22 -0.115 -3.709 0.997
H23 -0.473 -1.863 -0.628

Forces:
C1 0.020 -0.007 0.007
C2 -0.019 -0.024 -0.008
O3 0.010 0.014 0.010
C4 0.006 0.003 -0.004
S5 -0.007 0.002 0.009
C6 0.025 -0.001 0.021
C7 -0.030 -0.034 -0.018
C8 0.235 0.045 0.154
C9 2.634 -0.398 2.425
N10 0.301 0.181 0.129
C11 0.014 0.027 -0.022
C12 -0.047 -0.005 -0.017
H13 -0.009 0.006 0.002
H14 0.002 0.004 -0.002
H15 -0.008 0.001 -0.005
H16 0.000 -0.004 -0.001
H17 0.000 0.006 -0.005
H18 -0.002 -0.001 -0.002
H19 -0.004 0.000 0.000
H20 -0.014 -0.007 -0.006
H21 -3.121 0.205 -2.686
H22 -0.002 -0.007 0.006
H23 0.016 -0.002 0.014

**O=C(O)CC#CCc1ccc(F)cc1**

Positions:
O1 -1.533 -2.219 1.364
C2 -1.294 -2.174 2.538
O3 -1.772 -3.071 3.425
C4 -0.437 -1.146 3.243
C5 0.056 -0.121 2.337
C6 0.438 0.703 1.546
C7 0.871 1.657 0.531
C8 0.636 1.183 -0.891
C9 -0.099 0.037 -1.183
C10 -0.307 -0.353 -2.504
C11 0.227 0.418 -3.516
F12 0.032 0.046 -4.795
C13 0.963 1.562 -3.263
C14 1.164 1.935 -1.940
H15 -2.304 -3.696 2.918
H16 -1.205 -0.585 4.296
H17 0.384 -1.678 3.726
H18 0.345 2.602 0.684
H19 1.933 1.870 0.668
H20 -0.512 -0.560 -0.381
H21 -0.869 -1.241 -2.746
H22 1.369 2.134 -4.083
H23 1.744 2.823 -1.724

Forces:
O1 0.046 0.025 -0.081
C2 -0.238 0.151 0.407
O3 0.033 -0.007 -0.048
C4 -1.836 1.593 2.486
C5 -0.250 -0.165 0.386
C6 0.039 0.086 -0.085
C7 0.010 -0.008 0.010
C8 -0.003 -0.008 -0.036
C9 0.000 0.014 0.002
C10 0.020 0.017 0.024
C11 -0.007 -0.019 -0.062
F12 0.000 0.006 0.035
C13 0.025 0.014 0.023
C14 0.000 0.004 0.002
H15 0.010 -0.028 -0.011
H16 2.357 -1.779 -3.279
H17 -0.166 0.137 0.222
H18 0.004 -0.010 0.011
H19 -0.003 0.001 -0.004
H20 0.001 -0.007 0.003
H21 -0.022 -0.017 -0.001
H22 -0.003 -0.003 0.000
H23 -0.011 -0.001 -0.002